Computed bonds broken and formed (isolated molecules, 298.15 K, bond dissociation enthalpies in kJ/mol, ±2 kJ/mol)

C=C(C)C=Cc1cccc(CC)c1 + Br -> C=C(C)C=Cc1cccc(Br)c1 + CC; broken C-C in C=C(C)C=Cc1cccc(CC)c1 427.2, Br-H in Br 364.7; formed C-Br in C=C(C)C=Cc1cccc(Br)c1 343.4, C-H in CC 422.8; ΔH 791.9 - 766.2 = 25.7 kJ/mol

C=C(C)C=Cc1cccc(OC)c1 + Cl -> C=C(C)Cl + C=Cc1cccc(OC)c1; broken C-C in C=C(C)C=Cc1cccc(OC)c1 477.8, Cl-H in Cl 431.1; formed C-Cl in C=C(C)Cl 393.3, C-H in C=Cc1cccc(OC)c1 463.5; ΔH 908.9 - 856.8 = 52.1 kJ/mol

C=CCC=Cc1cccc(-c2ccco2)c1 + O -> C=CCC=CO + c1ccc(-c2ccco2)cc1; broken C-C in C=CCC=Cc1cccc(-c2ccco2)c1 489.2, O-H in O 496.4; formed C-O in C=CCC=CO 460.2, C-H in c1ccc(-c2ccco2)cc1 471.4; ΔH 985.6 - 931.6 = 54.0 kJ/mol